Conformers (computed, gas phase, atoms numbered as in the SMILES, hydrogens last, from a machine-learned potential, ±0.1 kcal/mol)

**N[C@H]1CCC[C@H]2C[C@@H](C/C=N/O)CCNC[C@@]21CCO**

conformer: shape | energy above the lowest (kcal/mol)
1: H21-N1-C2-C3 -53°; C7-C8-C9-C10 179°; C8-C9-C10-N11 106°; C10-N11-O12-H37 -180°; C16-C17-C18-C19 6°; N1 on C2 equatorial; C7 on C6 equatorial; C16 on C17 equatorial; C18 on C17 axial; hydrogen bond O20-H···N15 1.87 Å | 0.00
2: H21-N1-C2-C3 67°; C7-C8-C9-C10 -65°; C8-C9-C10-N11 -8°; C10-N11-O12-H37 -179°; C16-C17-C18-C19 -55°; N1 on C2 equatorial; C7 on C6 equatorial; C16 on C17 equatorial; C18 on C17 axial; hydrogen bond N1-H···O20 2.05 Å | 1.17
3: H21-N1-C2-C3 70°; C7-C8-C9-C10 -170°; C8-C9-C10-N11 -119°; C10-N11-O12-H37 180°; C16-C17-C18-C19 -58°; N1 on C2 equatorial; C7 on C6 equatorial; C16 on C17 equatorial; C18 on C17 axial; hydrogen bond N1-H···O20 2.03 Å | 1.58
4: H21-N1-C2-C3 40°; C7-C8-C9-C10 -165°; C8-C9-C10-N11 10°; C10-N11-O12-H37 179°; C16-C17-C18-C19 -57°; N1 on C2 equatorial; C7 on C6 equatorial; C16 on C17 equatorial; C18 on C17 axial | 3.83
5: H21-N1-C2-C3 52°; C7-C8-C9-C10 -177°; C8-C9-C10-N11 -122°; C10-N11-O12-H37 180°; C16-C17-C18-C19 25°; N1 on C2 equatorial; C7 on C6 equatorial; C16 on C17 equatorial; C18 on C17 axial | 3.85

**CN(C)[C@H]1CCC=C1C(=O)O**

1: C1-N2-C4-C5 73°; C7-C8-C9-O10 -4°; C8-C9-O11-H24 -7°; hydrogen bond O11-H···N2 1.79 Å | 0.00
2: C1-N2-C4-C5 -49°; C7-C8-C9-O10 -165°; C8-C9-O11-H24 -178° | 2.98
3: C1-N2-C4-C5 169°; C7-C8-C9-O10 -166°; C8-C9-O11-H24 -177° | 3.05
4: C1-N2-C4-C5 79°; C7-C8-C9-O10 -168°; C8-C9-O11-H24 -178° | 3.15
5: C1-N2-C4-C5 172°; C7-C8-C9-O10 21°; C8-C9-O11-H24 178° | 3.90

**N[C@H]1CC[C@H](C(F)(F)F)[C@H](N)CN1**

1: H14-N1-C2-C3 174°; C4-C5-C6-F7 -52°; C5-C10-N11-H23 65° | 0.00
2: H14-N1-C2-C3 -50°; C4-C5-C6-F7 -54°; C5-C10-N11-H23 -171° | 0.59
3: H14-N1-C2-C3 67°; C4-C5-C6-F7 66°; C5-C10-N11-H23 -70° | 0.66
4: H14-N1-C2-C3 -65°; C4-C5-C6-F7 -48°; C5-C10-N11-H23 157° | 1.39
5: H14-N1-C2-C3 -67°; C4-C5-C6-F7 -52°; C5-C10-N11-H23 -64° | 2.41